# Isomers, computed (isolated molecules, 298.15 K, machine-learned potential, ±0.5 kcal/mol)

## C14H28BNO6SSi

| isomer | enthalpy above the lowest of these (kcal/mol) |
| --- | --- |
| C[Si](C)(C)[C@H]1COC[C@@H](NC(=O)C2(CS(C)(=O)=O)CC2)[C@@H]1B(O)O | 0.0 |
| C[Si](C)(C)[C@H]1COC[C@H](NC(=O)C2(CS(C)(=O)=O)CC2)[C@@H]1B(O)O | 3.0 |
| C[Si](C)(C)[C@H]1COC[C@@H](NC(=O)C2(CS(C)(=O)=O)CC2)[C@H]1B(O)O | 3.3 |
| C[Si](C)(C)[C@H]1COC[C@H](NC(=O)C2(CS(C)(=O)=O)CC2)[C@H]1B(O)O | 4.6 |

## C6H6F3NO3

| isomer | enthalpy above the lowest of these (kcal/mol) |
| --- | --- |
| O=C1NC(=O)[C@H](C(F)(F)F)[C@H]1CO | 0.0 |
| NC(=O)CC(=O)C(=O)CC(F)(F)F | 13.8 |
| O=C(O)C/N=C/C=C/OC(F)(F)F | 36.0 |
| COC(=O)/N=C/C=C/OC(F)(F)F | 41.4 |
| CC(=O)O/C=C/C=N/OC(F)(F)F | 62.5 |